# Computed enthalpies of homolysis of NC(=O)CC(=O)NCc1ccc(C(F)(F)F)cc1 (isolated molecules, 298.15 K, ±3 kJ/mol)

bond: radicals formed; enthalpy of homolysis (kJ/mol)
C-H: NC(=O)CC(=O)N[CH]c1ccc(C(F)(F)F)cc1 + [H]; 348.2
C-N: [NH]C(=O)CC(N)=O + [CH2]c1ccc(C(F)(F)F)cc1; 360.0
C-C: N[C]=O + [CH2]C(=O)NCc1ccc(C(F)(F)F)cc1; 360.5
C-C: [CH2]C(N)=O + O=[C]NCc1ccc(C(F)(F)F)cc1; 366.0
C-H: NC(=O)[CH]C(=O)NCc1ccc(C(F)(F)F)cc1 + [H]; 391.3
C-C: [CH2]NC(=O)CC(N)=O + FC(F)(F)c1cc[c]cc1; 403.8
C-N: NC(=O)C[C]=O + [NH]Cc1ccc(C(F)(F)F)cc1; 417.9
C-N: [NH2] + O=[C]CC(=O)NCc1ccc(C(F)(F)F)cc1; 425.4
N-H: NC(=O)CC(=O)[N]Cc1ccc(C(F)(F)F)cc1 + [H]; 462.4
C-C: NC(=O)CC(=O)NCc1cc[c]cc1 + F[C](F)F; 464.2
C-H: NC(=O)CC(=O)NCc1[c]cc(C(F)(F)F)cc1 + [H]; 473.4
C-H: NC(=O)CC(=O)NCc1c[c]c(C(F)(F)F)cc1 + [H]; 476.1
N-H: [NH]C(=O)CC(=O)NCc1ccc(C(F)(F)F)cc1 + [H]; 478.4
C-F: NC(=O)CC(=O)NCc1ccc([C](F)F)cc1 + [F]; 499.9